Conformers (calculated, gas phase, atoms numbered as in the SMILES, hydrogens last, ±0.004 eV)

C=COC(=O)c1cnnn1C(=O)OC

conformer	shape	energy above the lowest (eV)
1	C1-C2-O3-C4 178°; C2-O3-C4-O5 -1°; O3-C4-C6-C7 -32°; N9-N10-C11-O12 139°; N10-C11-O13-C14 176°	0.000
2	C1-C2-O3-C4 175°; C2-O3-C4-O5 -3°; O3-C4-C6-C7 -25°; N9-N10-C11-O12 -47°; N10-C11-O13-C14 174°	0.009
3	C1-C2-O3-C4 175°; C2-O3-C4-O5 -7°; O3-C4-C6-C7 135°; N9-N10-C11-O12 148°; N10-C11-O13-C14 176°	0.009

C=COC(=O)c1ncccc1C(F)(F)F

conformer	shape	energy above the lowest (eV)
1	C1-C2-O3-C4 178°; C2-O3-C4-O5 -1°; O3-C4-C6-N7 -55°; C10-C11-C12-F13 20°	0.000
2	C1-C2-O3-C4 -176°; C2-O3-C4-O5 -3°; O3-C4-C6-N7 125°; C10-C11-C12-F13 23°	0.007
3	C1-C2-O3-C4 -2°; C2-O3-C4-O5 2°; O3-C4-C6-N7 54°; C10-C11-C12-F13 -20°	0.123
4	C1-C2-O3-C4 -5°; C2-O3-C4-O5 -4°; O3-C4-C6-N7 121°; C10-C11-C12-F13 -95°	0.130

C=COC(=O)c1nnc(Cl)c2oc(CC)nc12

conformer	shape	energy above the lowest (eV)
1	C1-C2-O3-C4 -179°; C2-O3-C4-O5 0°; O3-C4-C6-N7 -3°; O12-C13-C14-C15 179°	0.000
2	C1-C2-O3-C4 179°; C2-O3-C4-O5 1°; O3-C4-C6-N7 6°; O12-C13-C14-C15 65°	0.014
3	C1-C2-O3-C4 -179°; C2-O3-C4-O5 -2°; O3-C4-C6-N7 152°; O12-C13-C14-C15 -177°	0.016
4	C1-C2-O3-C4 176°; C2-O3-C4-O5 1°; O3-C4-C6-N7 -153°; O12-C13-C14-C15 -64°	0.029
5	C1-C2-O3-C4 -177°; C2-O3-C4-O5 0°; O3-C4-C6-N7 -15°; O12-C13-C14-C15 -117°	0.036

C=CO[C@@H](C(=O)OC)c1ccc(C(=O)O)nc1OC

conformer	shape	energy above the lowest (eV)
1	C1-C2-O3-C4 6°; C2-O3-C4-C5 158°; O3-C4-C5-O6 113°; C4-C5-O7-C8 178°; O3-C4-C9-C10 -12°; hydrogen bond O15-H···N16 1.98 Å	0.000
2	C1-C2-O3-C4 -4°; C2-O3-C4-C5 80°; O3-C4-C5-O6 -8°; C4-C5-O7-C8 180°; O3-C4-C9-C10 105°; hydrogen bond O15-H···N16 1.98 Å	0.060
3	C1-C2-O3-C4 174°; C2-O3-C4-C5 69°; O3-C4-C5-O6 14°; C4-C5-O7-C8 -176°; O3-C4-C9-C10 -40°; hydrogen bond O15-H···N16 1.98 Å	0.068
4	C1-C2-O3-C4 -176°; C2-O3-C4-C5 78°; O3-C4-C5-O6 170°; C4-C5-O7-C8 -179°; O3-C4-C9-C10 107°; hydrogen bond O15-H···N16 1.98 Å	0.122
5	C1-C2-O3-C4 7°; C2-O3-C4-C5 157°; O3-C4-C5-O6 102°; C4-C5-O7-C8 177°; O3-C4-C9-C10 -9°	0.135